# Bonds broken and formed, calculated (gas phase, 298.15 K, bond dissociation enthalpies in kJ/mol, ±2 kJ/mol)

NCc1cc(CF)on1 + Br (hydrogen bromide) → FCBr + NCc1ccon1
Broken: C-C in NCc1cc(CF)on1 457, Br-H in Br (hydrogen bromide) 365
Formed: C-Br in FCBr 292, C-H in NCc1ccon1 495
ΔH = 822 - 787 = 35 kJ/mol